Computed conformers (gas phase, atoms numbered as in the SMILES, hydrogens last, machine-learned potential, ±0.4 kJ/mol)

**C=C[C@H](OC/C=C/C(F)F)c1ccccc1**

conformer,shape,relative energy (kJ/mol)
1,C1-C2-C3-O4 132°; C2-C3-O4-C5 166°; C3-O4-C5-C6 175°; O4-C5-C6-C7 -3°; C6-C7-C8-F9 -123°,0.0
2,C1-C2-C3-O4 132°; C2-C3-O4-C5 167°; C3-O4-C5-C6 -179°; O4-C5-C6-C7 0°; C6-C7-C8-F9 -5°,1.7
3,C1-C2-C3-O4 -122°; C2-C3-O4-C5 69°; C3-O4-C5-C6 179°; O4-C5-C6-C7 -1°; C6-C7-C8-F9 -122°,2.4
4,C1-C2-C3-O4 -122°; C2-C3-O4-C5 163°; C3-O4-C5-C6 -82°; O4-C5-C6-C7 -6°; C6-C7-C8-F9 -123°,2.9
5,C1-C2-C3-O4 -125°; C2-C3-O4-C5 171°; C3-O4-C5-C6 -178°; O4-C5-C6-C7 -129°; C6-C7-C8-F9 -123°,4.2

**C=C[C@H](OC/C=C/C(N)=O)C1CCC1**

conformer,shape,relative energy (kJ/mol)
1,C1-C2-C3-O4 -125°; C2-C3-O4-C5 70°; C3-O4-C5-C6 -179°; O4-C5-C6-C7 0°; C6-C7-C8-N9 -180°,0.0
2,C1-C2-C3-O4 -123°; C2-C3-O4-C5 74°; C3-O4-C5-C6 86°; O4-C5-C6-C7 8°; C6-C7-C8-N9 -179°,0.6
3,C1-C2-C3-O4 -124°; C2-C3-O4-C5 70°; C3-O4-C5-C6 179°; O4-C5-C6-C7 1°; C6-C7-C8-N9 -180°,0.6
4,C1-C2-C3-O4 12°; C2-C3-O4-C5 81°; C3-O4-C5-C6 -170°; O4-C5-C6-C7 2°; C6-C7-C8-N9 -180°,1.1
5,C1-C2-C3-O4 -9°; C2-C3-O4-C5 -76°; C3-O4-C5-C6 163°; O4-C5-C6-C7 -3°; C6-C7-C8-N9 -179°,9.3

**C=C[C@H](OC/C=C\C(N)=O)C1CCC1**

conformer,shape,relative energy (kJ/mol)
1,C1-C2-C3-O4 -124°; C2-C3-O4-C5 69°; C3-O4-C5-C6 64°; O4-C5-C6-C7 69°; C6-C7-C8-N9 -25°; hydrogen bond N9-H···O4 1.92 Å,0.0
2,C1-C2-C3-O4 12°; C2-C3-O4-C5 81°; C3-O4-C5-C6 -171°; O4-C5-C6-C7 -79°; C6-C7-C8-N9 32°; hydrogen bond N9-H···O4 2.00 Å,3.3
3,C1-C2-C3-O4 -116°; C2-C3-O4-C5 83°; C3-O4-C5-C6 87°; O4-C5-C6-C7 -119°; C6-C7-C8-N9 -164°,5.3

**C=C[C@H](OC/C=C/C(N)=O)[S@@](C)=O**

conformer,shape,relative energy (kJ/mol)
1,C1-C2-C3-O4 6°; C2-C3-O4-C5 92°; C3-O4-C5-C6 79°; O4-C5-C6-C7 7°; C6-C7-C8-N9 171°,0.0
2,C1-C2-C3-O4 -3°; C2-C3-O4-C5 153°; C3-O4-C5-C6 -179°; O4-C5-C6-C7 -1°; C6-C7-C8-N9 179°,8.7
3,C1-C2-C3-O4 -126°; C2-C3-O4-C5 176°; C3-O4-C5-C6 99°; O4-C5-C6-C7 5°; C6-C7-C8-N9 150°,11.4
4,C1-C2-C3-O4 -2°; C2-C3-O4-C5 152°; C3-O4-C5-C6 177°; O4-C5-C6-C7 0°; C6-C7-C8-N9 23°,14.0

**C=C[C@H](OC/C=C\C(N)=O)[S@](C)=O**

conformer,shape,relative energy (kJ/mol)
1,C1-C2-C3-O4 -135°; C2-C3-O4-C5 145°; C3-O4-C5-C6 163°; O4-C5-C6-C7 -129°; C6-C7-C8-N9 47°; hydrogen bond N9-H···O13 1.96 Å,0.0
2,C1-C2-C3-O4 -5°; C2-C3-O4-C5 150°; C3-O4-C5-C6 -75°; O4-C5-C6-C7 174°; C6-C7-C8-N9 -175°,1.9
3,C1-C2-C3-O4 3°; C2-C3-O4-C5 90°; C3-O4-C5-C6 -179°; O4-C5-C6-C7 178°; C6-C7-C8-N9 -179°,2.7
4,C1-C2-C3-O4 -137°; C2-C3-O4-C5 148°; C3-O4-C5-C6 176°; O4-C5-C6-C7 177°; C6-C7-C8-N9 176°,7.8

**C=C[C@H](OC/C=C\C(N)=O)[S@@](C)=O**

conformer,shape,relative energy (kJ/mol)
1,C1-C2-C3-O4 -159°; C2-C3-O4-C5 158°; C3-O4-C5-C6 -54°; O4-C5-C6-C7 138°; C6-C7-C8-N9 -45°; hydrogen bond N9-H···O13 1.89 Å,0.0
2,C1-C2-C3-O4 0°; C2-C3-O4-C5 121°; C3-O4-C5-C6 69°; O4-C5-C6-C7 -116°; C6-C7-C8-N9 -160°,8.5
3,C1-C2-C3-O4 -2°; C2-C3-O4-C5 145°; C3-O4-C5-C6 176°; O4-C5-C6-C7 173°; C6-C7-C8-N9 -180°,8.7
4,C1-C2-C3-O4 -130°; C2-C3-O4-C5 165°; C3-O4-C5-C6 -178°; O4-C5-C6-C7 -89°; C6-C7-C8-N9 43°,10.9
5,C1-C2-C3-O4 5°; C2-C3-O4-C5 89°; C3-O4-C5-C6 -175°; O4-C5-C6-C7 179°; C6-C7-C8-N9 -178°,11.9